Computed bond dissociation enthalpies of Cc1ccc(C2CCC2C#N)cc1 (isolated molecules, 298.15 K, machine-learned potential, ±0.6 kcal/mol)

bond	radicals formed	bond dissociation enthalpy (kcal/mol)
C-C	methyl radical, [CH3] + N#CC1CCC1c1cc[c]cc1	103.5
C-C	Cc1cc[c]cc1 + N#CC1[CH]CC1	105.8
C-C	Cc1ccc(C2[CH]CC2)cc1 + [C]#N	122.6
C-H	[CH2]c1ccc(C2CCC2C#N)cc1 + hydrogen atom, [H]	89.4
C-H	Cc1[c]cc(C2CCC2C#N)cc1 + hydrogen atom, [H]	112.5
C-H	Cc1c[c]c(C2CCC2C#N)cc1 + hydrogen atom, [H]	111.8
C-H	Cc1ccc([C]2CCC2C#N)cc1 + hydrogen atom, [H]	87.8
C-H	Cc1ccc(C2[CH]CC2C#N)cc1 + hydrogen atom, [H]	100.8
C-H	Cc1ccc(C2C[CH]C2C#N)cc1 + hydrogen atom, [H]	101.9
C-H	Cc1ccc(C2CC[C]2C#N)cc1 + hydrogen atom, [H]	92.8